Binding of pairs of molecules, computed (isolated molecules, best geometry found, against the relaxed molecules far apart, ±0.1 kcal/mol)

{"pair": "[SiH3]/C=C/P with OC=O", "energy_gained_on_contact_kcal_per_mol": 4.2, "closest_contact": "C···H 2.38 Å"}
{"pair": "C[P@@H]C(C)=O with acetaldehyde (CC=O)", "energy_gained_on_contact_kcal_per_mol": 5.8, "closest_contact": "H···H 2.62 Å"}
{"pair": "acetone (CC(C)=O) with tetrahydrofuran (C1CCOC1)", "energy_gained_on_contact_kcal_per_mol": 6.2, "closest_contact": "H···H 2.58 Å"}
{"pair": "NC/C=N/O with acetonitrile (CC#N)", "energy_gained_on_contact_kcal_per_mol": 6.3, "closest_contact": "H···N 2.05 Å"}
{"pair": "ethanol (CCO) with acrolein (C=CC=O)", "energy_gained_on_contact_kcal_per_mol": 6.5, "closest_contact": "H···O 1.95 Å"}
{"pair": "N#C[C@@H](N)C[SiH3] with dimethylamine (CNC)", "energy_gained_on_contact_kcal_per_mol": 7.1, "closest_contact": "H···N 2.12 Å"}